## Bond strengths (computed, gas phase, 298.15 K, ±0.6 kcal/mol)

### CC(=O)Nc1cccc(C=CCC(C)(C)C)c1

bond	radicals formed	bond dissociation enthalpy (kcal/mol)
C-C	methyl radical ([CH3]) + CC(C)(C)CC=Cc1cccc(N[C]=O)c1	87.8
C-N	acetyl radical (C[C]=O) + CC(C)(C)CC=Cc1cccc([NH])c1	83.2
C-N	CC([NH])=O + CC(C)(C)CC=Cc1c[c]ccc1	109.9
C-C	CC(=O)Nc1c[c]ccc1 + [CH]=CCC(C)(C)C	117.3
C-C	[CH]=Cc1cccc(NC(C)=O)c1 + [CH2]C(C)(C)C	102.0
C-C	[CH2]C=Cc1cccc(NC(C)=O)c1 + tert-butyl radical (C[C](C)C)	68.1
C-C	C[C](C)CC=Cc1cccc(NC(C)=O)c1 + methyl radical ([CH3])	87.6
C-H	[CH2]C(=O)Nc1cccc(C=CCC(C)(C)C)c1 + hydrogen atom ([H])	97.8
N-H	CC(=O)[N]c1cccc(C=CCC(C)(C)C)c1 + hydrogen atom ([H])	96.4
C-H	CC(=O)Nc1[c]ccc(C=CCC(C)(C)C)c1 + hydrogen atom ([H])	113.2
C-H	CC(=O)Nc1c[c]cc(C=CCC(C)(C)C)c1 + hydrogen atom ([H])	112.8
C-H	CC(=O)Nc1cc[c]c(C=CCC(C)(C)C)c1 + hydrogen atom ([H])	113.0
C-H	CC(=O)Nc1cccc([C]=CCC(C)(C)C)c1 + hydrogen atom ([H])	104.5
C-H	CC(=O)Nc1cccc(C=[C]CC(C)(C)C)c1 + hydrogen atom ([H])	107.6
C-H	CC(=O)Nc1cccc(C=C[CH]C(C)(C)C)c1 + hydrogen atom ([H])	84.6
C-H	[CH2]C(C)(C)CC=Cc1cccc(NC(C)=O)c1 + hydrogen atom ([H])	102.5
C-H	CC(=O)Nc1[c]c(C=CCC(C)(C)C)ccc1 + hydrogen atom ([H])	112.2

### CC(=O)Nc1cccc(C=CCC(F)(F)F)c1

bond	radicals formed	bond dissociation enthalpy (kcal/mol)
C-C	methyl radical ([CH3]) + O=[C]Nc1cccc(C=CCC(F)(F)F)c1	88.1
C-N	acetyl radical (C[C]=O) + [NH]c1cccc(C=CCC(F)(F)F)c1	83.5
C-N	CC([NH])=O + FC(F)(F)CC=Cc1c[c]ccc1	110.0
C-C	CC(=O)Nc1c[c]ccc1 + [CH]=CCC(F)(F)F	117.4
C-C	[CH]=Cc1cccc(NC(C)=O)c1 + [CH2]C(F)(F)F	104.0
C-C	[CH2]C=Cc1cccc(NC(C)=O)c1 + F[C](F)F	81.9
C-F	CC(=O)Nc1cccc(C=CC[C](F)F)c1 + fluorine atom ([F])	128.0
C-H	[CH2]C(=O)Nc1cccc(C=CCC(F)(F)F)c1 + hydrogen atom ([H])	98.3
N-H	CC(=O)[N]c1cccc(C=CCC(F)(F)F)c1 + hydrogen atom ([H])	96.7
C-H	CC(=O)Nc1[c]ccc(C=CCC(F)(F)F)c1 + hydrogen atom ([H])	113.5
C-H	CC(=O)Nc1c[c]cc(C=CCC(F)(F)F)c1 + hydrogen atom ([H])	113.0
C-H	CC(=O)Nc1cc[c]c(C=CCC(F)(F)F)c1 + hydrogen atom ([H])	114.1
C-H	CC(=O)Nc1cccc([C]=CCC(F)(F)F)c1 + hydrogen atom ([H])	104.8
C-H	CC(=O)Nc1cccc(C=[C]CC(F)(F)F)c1 + hydrogen atom ([H])	110.5
C-H	CC(=O)Nc1cccc(C=C[CH]C(F)(F)F)c1 + hydrogen atom ([H])	83.4
C-H	CC(=O)Nc1[c]c(C=CCC(F)(F)F)ccc1 + hydrogen atom ([H])	111.9

### CC(=O)Nc1cccc(C=CCC=O)c1

bond	radicals formed	bond dissociation enthalpy (kcal/mol)
C-C	methyl radical ([CH3]) + O=[C]Nc1cccc(C=CCC=O)c1	87.7
C-N	acetyl radical (C[C]=O) + [NH]c1cccc(C=CCC=O)c1	82.8
C-N	CC([NH])=O + O=CCC=Cc1c[c]ccc1	109.6
C-C	CC(=O)Nc1c[c]ccc1 + [CH]=CCC=O	116.7
C-C	[CH]=Cc1cccc(NC(C)=O)c1 + [CH2]C=O	93.5
C-C	[CH2]C=Cc1cccc(NC(C)=O)c1 + formyl radical ([CH]=O)	63.7
C-H	[CH2]C(=O)Nc1cccc(C=CCC=O)c1 + hydrogen atom ([H])	97.9
N-H	CC(=O)[N]c1cccc(C=CCC=O)c1 + hydrogen atom ([H])	96.0
C-H	CC(=O)Nc1[c]ccc(C=CCC=O)c1 + hydrogen atom ([H])	113.2
C-H	CC(=O)Nc1c[c]cc(C=CCC=O)c1 + hydrogen atom ([H])	112.7
C-H	CC(=O)Nc1cc[c]c(C=CCC=O)c1 + hydrogen atom ([H])	112.8
C-H	CC(=O)Nc1cccc([C]=CCC=O)c1 + hydrogen atom ([H])	104.7
C-H	CC(=O)Nc1cccc(C=[C]CC=O)c1 + hydrogen atom ([H])	108.5
C-H	CC(=O)Nc1cccc(C=C[CH]C=O)c1 + hydrogen atom ([H])	75.5
C-H	CC(=O)Nc1cccc(C=CC[C]=O)c1 + hydrogen atom ([H])	88.8
C-H	CC(=O)Nc1[c]c(C=CCC=O)ccc1 + hydrogen atom ([H])	110.7

### CC(=O)Nc1cccc(C=CCCN)c1

bond	radicals formed	bond dissociation enthalpy (kcal/mol)
C-C	methyl radical ([CH3]) + NCCC=Cc1cccc(N[C]=O)c1	87.8
C-N	acetyl radical (C[C]=O) + [NH]c1cccc(C=CCCN)c1	83.3
C-N	CC([NH])=O + NCCC=Cc1c[c]ccc1	110.0
C-C	CC(=O)Nc1c[c]ccc1 + [CH]=CCCN	117.2
C-C	[CH]=Cc1cccc(NC(C)=O)c1 + [CH2]CN	102.2
C-C	[CH2]C=Cc1cccc(NC(C)=O)c1 + [CH2]N	64.0
C-N	[CH2]CC=Cc1cccc(NC(C)=O)c1 + amino radical ([NH2])	87.0
C-H	[CH2]C(=O)Nc1cccc(C=CCCN)c1 + hydrogen atom ([H])	98.3
N-H	CC(=O)[N]c1cccc(C=CCCN)c1 + hydrogen atom ([H])	96.4
C-H	CC(=O)Nc1[c]ccc(C=CCCN)c1 + hydrogen atom ([H])	113.3
C-H	CC(=O)Nc1c[c]cc(C=CCCN)c1 + hydrogen atom ([H])	112.8
C-H	CC(=O)Nc1cc[c]c(C=CCCN)c1 + hydrogen atom ([H])	113.9
C-H	CC(=O)Nc1cccc([C]=CCCN)c1 + hydrogen atom ([H])	104.5
C-H	CC(=O)Nc1cccc(C=[C]CCN)c1 + hydrogen atom ([H])	107.6
C-H	CC(=O)Nc1cccc(C=C[CH]CN)c1 + hydrogen atom ([H])	83.6
C-H	CC(=O)Nc1cccc(C=CC[CH]N)c1 + hydrogen atom ([H])	91.8
N-H	CC(=O)Nc1cccc(C=CCC[NH])c1 + hydrogen atom ([H])	100.4
C-H	CC(=O)Nc1[c]c(C=CCCN)ccc1 + hydrogen atom ([H])	111.0